Geometry and vibrations (computed, gas phase, Å, at the energy minimum)

COC/C=N\OC(=O)Cc1ccc(OC)cc1, C12H15NO4:

Harmonic vibrations (cm^-1): 26, 35, 44, 55, 76, 98, 101, 123, 154, 188, 209, 228, 257, 290, 307, 344, 366, 411, 414, 424, 480, 518, 532, 534, 601, 643, 646, 693, 726, 793, 823, 840, 856, 876, 884, 940, 949, 956, 981, 984, 992, 1032, 1082, 1101, 1127, 1150, 1170, 1183, 1186, 1197, 1213, 1223, 1225, 1275, 1289, 1317, 1318, 1334, 1338, 1363, 1394, 1454, 1473, 1478, 1480, 1501, 1503, 1507, 1512, 1518, 1555, 1629, 1664, 1697, 1823, 3010, 3022, 3064, 3076, 3086, 3090, 3121, 3149, 3149, 3161, 3170, 3175, 3182, 3206, 3219
Zero-point energy: 162.4 kcal/mol
Entropy at 298.15 K (vibrations below 60 cm^-1 counted as 60): 553.9 J/(mol K)
Rotational constants (GHz): 0.629, 0.343, 0.265

32
C12H15NO4
H -2.699 0.470 -0.188
C 1.228 0.683 1.049
H 2.127 -0.832 -1.852
C 1.205 0.453 2.543
C -2.744 -1.826 1.062
C 1.732 -0.065 -1.204
H -3.406 -2.664 1.273
H 1.617 -0.525 2.777
H -0.921 -3.095 0.975
H 0.329 3.011 -1.270
H 2.736 0.274 -3.761
C -1.335 -2.202 1.427
C 1.676 0.463 -3.943
C 0.724 1.874 0.514
C 1.222 1.122 -1.719
H 1.124 -0.476 -3.871
N -0.493 -1.560 2.138
C 1.725 -0.272 0.176
O 1.167 1.427 -3.042
H 0.326 2.630 1.179
C -0.206 0.566 3.064
C -2.203 -0.366 -0.687
O -1.098 -0.417 2.721
H -2.312 -0.263 -1.762
H 2.106 -1.206 0.569
H -1.141 -0.350 -0.430
H 1.773 1.222 3.063
O -0.633 1.495 3.687
C 0.718 2.094 -0.851
H 1.548 0.883 -4.935
O -2.815 -1.596 -0.329
H -3.074 -0.954 1.627

CC(C)c1cccc(C(=O)NCC2CC2)c1, C14H19NO:

Harmonic vibrations (cm^-1): 24, 30, 36, 67, 80, 119, 130, 160, 211, 234, 243, 257, 272, 305, 321, 338, 371, 409, 450, 473, 489, 532, 574, 610, 675, 714, 751, 768, 783, 806, 823, 847, 854, 921, 929, 932, 942, 949, 960, 974, 996, 1016, 1026, 1053, 1068, 1070, 1083, 1120, 1134, 1141, 1161, 1183, 1191, 1193, 1204, 1230, 1238, 1290, 1310, 1331, 1344, 1353, 1368, 1373, 1402, 1422, 1436, 1470, 1476, 1481, 1493, 1497, 1509, 1513, 1520, 1523, 1558, 1631, 1655, 1729, 3031, 3033, 3040, 3054, 3104, 3110, 3114, 3116, 3119, 3145, 3150, 3155, 3173, 3181, 3189, 3200, 3233, 3248, 3649
Zero-point energy: 190.4 kcal/mol
Entropy at 298.15 K (vibrations below 60 cm^-1 counted as 60): 535.8 J/(mol K)
Rotational constants (GHz): 1.169, 0.224, 0.206

35
C14H19NO
H -0.117 -1.387 0.775
O -2.051 0.214 0.869
C 3.139 -2.597 2.380
N -1.549 2.069 -0.333
H 1.495 -2.997 1.076
C 3.266 -2.889 -0.114
C 2.942 0.064 0.804
H -5.498 1.631 -1.207
H 0.915 2.741 0.365
H 4.197 -2.324 -0.174
H -3.772 -0.182 -1.032
H -3.532 1.998 0.182
C -2.932 2.387 -0.639
C -3.842 0.359 -1.963
H 3.521 -3.941 0.013
H 2.525 -2.270 3.218
C -3.413 1.797 -1.937
H 3.388 -3.648 2.524
C 2.410 -2.400 1.052
H 2.741 -2.774 -1.062
H 3.299 2.167 0.601
H -3.629 -0.214 -2.852
H -3.037 3.473 -0.651
C 1.208 1.706 0.475
C 1.992 -0.961 0.858
C 2.554 1.385 0.622
H 3.993 -0.169 0.910
H 4.069 -2.028 2.401
C -4.869 1.453 -2.067
H -2.926 2.175 -2.826
H -5.347 1.617 -3.021
C -1.217 0.956 0.375
C 0.650 -0.624 0.723
C 0.250 0.696 0.520
H -0.825 2.516 -0.866

CC(=O)Oc1cccc(NC[N+](=O)[O-])c1, C9H10N2O4:

Harmonic vibrations (cm^-1): 23, 40, 43, 55, 70, 89, 98, 197, 232, 269, 309, 329, 387, 426, 454, 503, 514, 537, 564, 587, 614, 620, 682, 697, 734, 756, 796, 857, 880, 882, 921, 966, 983, 1016, 1033, 1071, 1079, 1102, 1176, 1181, 1228, 1249, 1266, 1310, 1326, 1351, 1362, 1404, 1410, 1479, 1480, 1487, 1494, 1520, 1560, 1625, 1653, 1664, 1822, 3067, 3111, 3143, 3179, 3182, 3184, 3202, 3216, 3221, 3620
Zero-point energy: 119.5 kcal/mol
Entropy at 298.15 K (vibrations below 60 cm^-1 counted as 60): 506.5 J/(mol K)
Rotational constants (GHz): 0.797, 0.423, 0.316

25
C9H10N2O4
C 0.230 -0.964 -1.252
H 1.572 -3.605 0.390
H 0.485 1.636 4.332
C 0.039 -0.105 -0.174
O -2.803 -0.522 -2.229
C 0.324 2.259 3.456
H -0.921 0.769 -3.873
N -2.250 0.560 -2.278
H -0.741 2.475 3.394
C 0.746 1.531 2.218
O 0.188 0.286 2.197
C 0.431 -0.521 1.092
C 0.983 -1.766 1.322
H 0.883 3.184 3.535
N -0.088 -0.584 -2.565
H -0.402 0.873 -0.286
H 0.927 -2.896 -1.879
O 1.459 1.957 1.354
C -0.805 0.594 -2.807
C 1.148 -2.624 0.237
H 1.262 -2.053 2.324
H -0.364 1.465 -2.334
H -0.342 -1.356 -3.158
C 0.782 -2.230 -1.039
O -2.742 1.635 -1.977

C=C[C@@H](CO)C(=O)NCC(N)=O, C7H12N2O3:

Harmonic vibrations (cm^-1): 27, 38, 60, 80, 128, 157, 177, 229, 261, 294, 311, 356, 396, 418, 444, 510, 538, 548, 604, 614, 666, 675, 752, 777, 846, 899, 956, 958, 997, 1026, 1035, 1072, 1098, 1130, 1146, 1170, 1218, 1263, 1267, 1298, 1326, 1345, 1358, 1393, 1410, 1453, 1464, 1473, 1512, 1572, 1629, 1687, 1699, 1772, 3006, 3046, 3079, 3104, 3141, 3149, 3161, 3240, 3546, 3628, 3710, 3757
Zero-point energy: 124.5 kcal/mol
Entropy at 298.15 K (vibrations below 60 cm^-1 counted as 60): 473.3 J/(mol K)
Rotational constants (GHz): 1.408, 0.549, 0.440

24
C7H12N2O3
N 1.684 0.750 -2.551
H -1.308 -2.895 1.331
C -1.937 -0.386 0.660
H 1.427 -2.491 0.927
H -0.550 -2.617 -0.241
H 1.902 -0.028 -1.948
N 0.356 1.143 0.115
H 1.633 0.636 -3.546
C 1.328 1.941 -2.021
H -2.241 -0.573 -0.366
H -3.736 0.595 1.153
C 1.369 1.983 -0.495
C -0.473 -2.407 0.832
H 2.344 1.651 -0.141
O 0.706 -2.946 1.377
O 1.001 2.911 -2.677
H 1.199 3.011 -0.194
C -2.765 0.259 1.482
H -0.424 -0.705 2.121
H -0.536 1.540 0.355
O 1.559 -0.753 -0.057
C 0.537 -0.174 0.315
C -0.584 -0.896 1.056
H -2.491 0.453 2.512